Reaction enthalpies from bond strengths, computed (gas phase, 298.15 K, bond dissociation enthalpies in kJ/mol, ±2 kJ/mol)

Nc1nccc(F)n1 + chlorine, ClCl -> Fc1ccnc(Cl)n1 + NCl: ΔH 67.1 kJ/mol
  broken: C-N in Nc1nccc(F)n1 472.4, Cl-Cl in chlorine, ClCl 242.0
  formed: C-Cl in Fc1ccnc(Cl)n1 390.9, N-Cl in NCl 256.4